Geometry and vibrations, calculated (isolated molecules, Å, at the energy minimum)

C[C@@H]1SCCC[C@@H]1COc1nnc(/N=C\c2ccccn2)[nH]1, C15H19N5OS

41
C15H19N5OS
C -2.7060 1.7879 4.9346
H -0.1984 -1.4465 -2.4790
C -3.1202 -0.5158 5.3942
C -3.2265 0.8125 5.7734
H 0.3989 -0.2574 -4.5434
H 2.9443 0.4621 -1.7951
C -0.5002 -1.5395 0.0898
N -0.4120 -2.8146 -0.2061
C -1.3691 -2.6060 1.7342
C 0.9379 0.4024 -2.5800
H 2.1519 -1.8605 -3.7969
C -2.4988 -0.8436 4.1841
O -0.0904 -0.5078 -0.6412
C 2.4165 -0.8984 -4.2376
N -1.0862 -1.3383 1.2829
N -2.0041 0.1063 3.3747
C 0.5235 -0.8809 -1.8878
H 3.2090 2.9204 -1.7925
H 3.8050 1.7581 -3.9023
H 1.7418 1.2217 -0.7742
H -3.7037 1.0806 6.7049
C -2.1086 1.3814 3.7490
C 1.2962 0.1185 -4.0460
N -0.9704 -3.4980 0.8500
C 2.8970 2.3600 -3.8363
C 2.0575 1.1030 -1.8111
H -2.8544 -2.8860 4.6713
H 3.1236 3.3421 -4.2494
H 1.3722 -1.5317 -1.6752
H 3.3463 -0.5651 -3.7793
H 1.5524 3.1228 -2.3550
H -2.7586 2.8367 5.1843
H 2.6025 -1.0492 -5.2986
C -2.4204 -2.2917 3.8696
C 2.4217 2.4629 -2.3959
H -1.2934 -0.4941 1.8173
H 0.0654 1.0618 -2.5886
H -3.5101 -1.3036 6.0224
N -1.9693 -2.9943 2.8984
S 1.6306 1.6725 -4.9279
H -1.6933 2.1094 3.0646

Vibrational wavenumbers, cm⁻¹: 16, 22, 34, 40, 62, 89, 108, 136, 155, 164, 168, 200, 219, 226, 264, 292, 310, 336, 344, 348, 391, 409, 418, 462, 474, 534, 567, 572, 585, 632, 670, 680, 708, 719, 725, 734, 751, 782, 788, 816, 830, 847, 859, 901, 905, 926, 936, 949, 989, 1002, 1012, 1018, 1018, 1023, 1042, 1060, 1072, 1077, 1086, 1106, 1110, 1125, 1128, 1169, 1173, 1176, 1211, 1225, 1253, 1270, 1275, 1285, 1286, 1325, 1325, 1330, 1341, 1361, 1387, 1405, 1413, 1417, 1421, 1451, 1467, 1473, 1485, 1496, 1500, 1505, 1512, 1513, 1519, 1526, 1598, 1616, 1639, 1666, 3023, 3028, 3036, 3040, 3044, 3047, 3049, 3076, 3088, 3102, 3102, 3105, 3114, 3132, 3179, 3195, 3208, 3221, 3345
Zero-point energy: 880 kJ/mol
Entropy at 298.15 K (vibrations below 60 cm^-1 counted as 60): 606.4 J/(mol K)
Rotational constants (GHz): 0.526, 0.098, 0.085

C[C@@H]1SCCC[C@@H]1NN, C6H14N2S

23
C6H14N2S
H -1.0925 3.1697 0.9877
H -1.2466 -1.1693 2.6538
H 0.2431 -0.2550 2.8621
H 1.1651 1.0785 -1.5487
H -1.1688 -0.8992 -1.6229
H -1.3260 0.8437 -1.6948
H 0.6463 1.4307 0.7004
H 2.6003 -0.9310 -1.7049
C 1.5849 -1.0086 -1.3191
C -0.0382 -1.0731 0.8816
H 1.1799 -1.9735 -1.6323
C -0.8024 0.0882 0.2442
N -0.3545 1.3405 0.8390
C 0.7075 0.1254 -1.8273
S 1.7365 -1.0024 0.4827
H 0.6811 0.0948 -2.9189
C -0.1888 -1.1354 2.3926
H -0.5743 2.8325 -0.5240
C -0.7158 0.0380 -1.2855
H -0.4190 -1.9981 0.4410
H 0.2972 -2.0247 2.7905
H -1.8545 -0.0216 0.5225
N -1.0605 2.4499 0.2804

Vibrational wavenumbers, cm⁻¹: 90, 123, 180, 198, 210, 263, 283, 308, 338, 351, 424, 461, 575, 632, 665, 704, 787, 839, 852, 910, 915, 960, 1001, 1006, 1049, 1090, 1092, 1110, 1131, 1152, 1200, 1230, 1265, 1284, 1303, 1317, 1335, 1351, 1367, 1376, 1404, 1414, 1470, 1487, 1495, 1497, 1502, 1508, 1675, 3021, 3024, 3029, 3034, 3039, 3044, 3069, 3087, 3105, 3118, 3140, 3454, 3479, 3576
Zero-point energy: 541 kJ/mol
Entropy at 298.15 K (vibrations below 60 cm^-1 counted as 60): 399.8 J/(mol K)
Rotational constants (GHz): 1.686, 1.325, 0.920